## Electron affinities of radicals (calculated, isolated molecules, 298.15 K, machine-learned potential, ±0.02 eV)

radical: anion; electron affinity (eV)
[S]c1ccc2ccc(S)nc2c1: [S-]c1ccc2ccc(S)nc2c1; 2.745
[CH2]S(=O)(=O)c1csc(C(F)(F)F)n1: [CH2-]S(=O)(=O)c1csc(C(F)(F)F)n1; 2.759
[C]#CCC1C=C1: [C-]#CCC1C=C1; 2.808
[S]c1ccc2ccc(S)cc2n1: [S-]c1ccc2ccc(S)cc2n1; 2.934